Relaxed molecules, computed positions (Å). Atoms in the order of the SMILES, hydrogens last

N/C=C/[C@H]1C[C@@H]1c1cccs1

Double bond: C2=C3
Aromatic bonds: C7:C8, C7:S11, C8:C9, C9:C10, C10:S11

C2=C3 E: N1 and C4 on opposite sides

atom  x (Å)   y (Å)   z (Å)
N1    1.700   1.055   4.018
C2    0.951   0.452   3.007
C3    1.283   0.404   1.713
C4    0.507   -0.337  0.694
C5    -0.973  -0.538  0.830
C6    -0.450  0.404   -0.222
C7    -0.548  0.038   -1.648
C8    -1.376  -0.864  -2.258
C9    -1.163  -0.961  -3.662
C10   -0.176  -0.128  -4.098
S11   0.502   0.769   -2.806
H12   2.385   1.716   3.691
H13   1.149   1.442   4.767
H14   0.069   -0.066  3.360
H15   2.184   0.909   1.376
H16   1.031   -1.146  0.196
H17   -1.381  -1.480  0.500
H18   -1.474  -0.094  1.677
H19   -0.558  1.457   0.003
H20   -2.120  -1.429  -1.718
H21   -1.722  -1.615  -4.314
H22   0.183   0.010   -5.103

COC(=O)CC=C=CC(N)=O

Double bonds: C3=O4, C6=C7, C7=C8, C9=O11

atom  x (Å)   y (Å)   z (Å)
C1    2.904   1.795   -1.041
O2    1.864   2.024   -0.077
C3    0.863   1.142   -0.118
O4    0.807   0.233   -0.910
C5    -0.148  1.410   0.976
C6    -1.492  0.830   0.641
C7    -1.814  -0.404  0.928
C8    -2.068  -1.672  1.127
C9    -1.684  -2.735  0.145
N10   -0.884  -2.343  -0.873
O11   -2.096  -3.873  0.281
H12   2.496   1.837   -2.047
H13   3.624   2.588   -0.881
H14   3.357   0.821   -0.878
H15   -0.198  2.481   1.154
H16   0.253   0.951   1.881
H17   -2.187  1.440   0.078
H18   -2.590  -2.026  2.005
H19   -0.571  -3.058  -1.503
H20   -0.436  -1.439  -0.887

C=CCC1=C[C@H]1c1ccc(N)cc1

Double bonds: C1=C2, C4=C5
Aromatic bonds: C7:C8, C7:C13, C8:C9, C9:C10, C10:C12, C12:C13

atom  x (Å)   y (Å)   z (Å)
C1    3.938   2.972   0.857
C2    3.117   1.928   0.769
C3    1.627   2.036   0.657
C4    1.106   1.396   -0.571
C5    1.288   0.760   -1.684
C6    -0.150  0.918   -1.253
C7    -0.924  -0.230  -0.700
C8    -0.297  -1.312  -0.080
C9    -1.031  -2.370  0.437
C10   -2.423  -2.381  0.347
N11   -3.168  -3.420  0.923
C12   -3.058  -1.305  -0.272
C13   -2.314  -0.250  -0.784
H14   5.007   2.841   0.933
H15   3.557   3.985   0.857
H16   3.525   0.924   0.763
H17   1.319   3.084   0.679
H18   1.144   1.552   1.512
H19   1.941   0.311   -2.410
H20   -0.769  1.651   -1.768
H21   0.783   -1.328  -0.003
H22   -0.522  -3.195  0.920
H23   -2.667  -4.290  0.984
H24   -4.067  -3.559  0.494
H25   -4.138  -1.292  -0.345
H26   -2.827  0.577   -1.262

C=C(C)CC(O)(O)CF

Double bond: C1=C2

atom  x (Å)   y (Å)   z (Å)
C1    0.296   1.934   -1.321
C2    -0.189  1.371   -0.209
C3    -1.522  1.746   0.363
C4    0.595   0.307   0.514
C5    0.236   -1.103  0.040
O6    0.428   -1.253  -1.338
O7    -1.104  -1.343  0.395
C8    1.137   -2.126  0.706
F9    0.643   -3.396  0.456
H10   -0.269  2.682   -1.859
H11   1.273   1.671   -1.706
H12   -1.395  2.157   1.367
H13   -2.020  2.491   -0.254
H14   -2.159  0.868   0.454
H15   1.662   0.446   0.337
H16   0.412   0.363   1.588
H17   -0.019  -0.514  -1.767
H18   -1.290  -2.256  0.152
H19   2.145   -2.068  0.303
H20   1.138   -1.977  1.784